**Computed conformers (isolated molecules, atoms numbered as in the SMILES, hydrogens last, from a machine-learned potential, ±0.4 kJ/mol)**

C=CCC1=C[C@@H]1C(C)(C)C:

conformer,shape,energy above the lowest (kJ/mol)
1,C1-C2-C3-C4 120°; C2-C3-C4-C5 0°; C5-C6-C7-C8 -29°,0.0
2,C1-C2-C3-C4 -122°; C2-C3-C4-C5 3°; C5-C6-C7-C8 90°,0.1
3,C1-C2-C3-C4 9°; C2-C3-C4-C5 -116°; C5-C6-C7-C8 -151°,0.6
4,C1-C2-C3-C4 116°; C2-C3-C4-C5 112°; C5-C6-C7-C8 -151°,0.9
5,C1-C2-C3-C4 1°; C2-C3-C4-C5 1°; C5-C6-C7-C8 -149°,1.5

C=CCC1=C[C@@H]1C(F)(F)F:

conformer,shape,energy above the lowest (kJ/mol)
1,C1-C2-C3-C4 -120°; C2-C3-C4-C5 1°; C5-C6-C7-F8 93°,0.0
2,C1-C2-C3-C4 120°; C2-C3-C4-C5 -2°; C5-C6-C7-F8 -151°,0.2
3,C1-C2-C3-C4 122°; C2-C3-C4-C5 -128°; C5-C6-C7-F8 89°,0.8
4,C1-C2-C3-C4 -113°; C2-C3-C4-C5 -117°; C5-C6-C7-F8 90°,1.0
5,C1-C2-C3-C4 118°; C2-C3-C4-C5 117°; C5-C6-C7-F8 87°,1.1

C=CCC1=C[C@@H]1C1CC1:

conformer,shape,energy above the lowest (kJ/mol)
1,C1-C2-C3-C4 121°; C2-C3-C4-C5 -1°; C5-C6-C7-C8 -53°,0.0
2,C1-C2-C3-C4 9°; C2-C3-C4-C5 -117°; C5-C6-C7-C8 -54°,0.8
3,C1-C2-C3-C4 -122°; C2-C3-C4-C5 2°; C5-C6-C7-C8 -174°,1.4
4,C1-C2-C3-C4 122°; C2-C3-C4-C5 0°; C5-C6-C7-C8 -173°,1.4
5,C1-C2-C3-C4 117°; C2-C3-C4-C5 116°; C5-C6-C7-C8 115°,2.6

C=CCC1=C[C@@H]1CN:

conformer,shape,energy above the lowest (kJ/mol)
1,C1-C2-C3-C4 116°; C2-C3-C4-C5 114°; C5-C6-C7-N8 -146°; C6-C7-N8-H18 55°,0.0
2,C1-C2-C3-C4 123°; C2-C3-C4-C5 4°; C5-C6-C7-N8 -29°; C6-C7-N8-H18 57°,2.2
3,C1-C2-C3-C4 -120°; C2-C3-C4-C5 2°; C5-C6-C7-N8 85°; C6-C7-N8-H18 -56°,2.8
4,C1-C2-C3-C4 122°; C2-C3-C4-C5 1°; C5-C6-C7-N8 87°; C6-C7-N8-H18 -63°,2.8
5,C1-C2-C3-C4 115°; C2-C3-C4-C5 115°; C5-C6-C7-N8 85°; C6-C7-N8-H18 -54°,3.5